Computed conformers of COC[C@](B(O)O)([C@H]1NC[C@@](C)(F)CN1C=O)[C@H](OC)[Si](C)(C)C (gas phase, atoms numbered as in the SMILES, hydrogens last, ±0.1 kcal/mol)

conformer: shape | energy above the lowest (kcal/mol)
1: C1-O2-C3-C4 165°; O2-C3-C4-B5 47°; C3-C4-B5-O6 147°; C4-B5-O6-H30 176°; C4-B5-O7-H31 5°; hydrogen bond O7-H···O2 1.83 Å | 0.00
2: C1-O2-C3-C4 177°; O2-C3-C4-B5 -18°; C3-C4-B5-O6 -99°; C4-B5-O6-H30 177°; C4-B5-O7-H31 -12°; hydrogen bond O7-H···O19 1.99 Å; hydrogen bond N9-H···O6 2.06 Å | 5.28